## Enthalpies of homolysis, calculated (isolated molecules, 298.15 K, some bonds left out, from a machine-learned potential, ±0.6 kcal/mol)

### Cn1nnc(NN)n1

{"bond": "C-N", "radicals_formed": "Cn1n[c]nn1 + [NH]N", "enthalpy_of_homolysis_kcal_per_mol": 94.8}
{"bond": "C-H", "radicals_formed": "[CH2]n1nnc(NN)n1 + [H]", "enthalpy_of_homolysis_kcal_per_mol": 94.5}
{"bond": "C-N", "radicals_formed": "[CH3] + NNC1=N[N]N=N1", "enthalpy_of_homolysis_kcal_per_mol": 82.5}
{"bond": "N-H", "radicals_formed": "Cn1nnc(N[NH])n1 + [H]", "enthalpy_of_homolysis_kcal_per_mol": 82.4}
{"bond": "N-H", "radicals_formed": "Cn1nnc([N]N)n1 + [H]", "enthalpy_of_homolysis_kcal_per_mol": 76.6}
{"bond": "N-N", "radicals_formed": "Cn1nnc([NH])n1 + [NH2]", "enthalpy_of_homolysis_kcal_per_mol": 58.9}

### Cn1nnc(NS(=O)(=O)C2CSC3OCNC3C2)n1

{"bond": "C-N", "radicals_formed": "Cn1n[c]nn1 + [NH]S(=O)(=O)C1CSC2OCNC2C1", "enthalpy_of_homolysis_kcal_per_mol": 112.5}
{"bond": "N-H", "radicals_formed": "Cn1nnc([N]S(=O)(=O)C2CSC3OCNC3C2)n1 + [H]", "enthalpy_of_homolysis_kcal_per_mol": 99.8}
{"bond": "C-H", "radicals_formed": "Cn1nnc(NS(=O)(=O)C2[CH]C3NCOC3SC2)n1 + [H]", "enthalpy_of_homolysis_kcal_per_mol": 97.7}
{"bond": "C-H", "radicals_formed": "[CH2]n1nnc(NS(=O)(=O)C2CSC3OCNC3C2)n1 + [H]", "enthalpy_of_homolysis_kcal_per_mol": 95.9}
{"bond": "C-H", "radicals_formed": "Cn1nnc(NS(=O)(=O)[C]2CSC3OCNC3C2)n1 + [H]", "enthalpy_of_homolysis_kcal_per_mol": 95.0}
{"bond": "C-H", "radicals_formed": "Cn1nnc(NS(=O)(=O)C2CSC3O[CH]NC3C2)n1 + [H]", "enthalpy_of_homolysis_kcal_per_mol": 94.8}
{"bond": "C-H", "radicals_formed": "Cn1nnc(NS(=O)(=O)C2[CH]SC3OCNC3C2)n1 + [H]", "enthalpy_of_homolysis_kcal_per_mol": 94.3}
{"bond": "N-H", "radicals_formed": "Cn1nnc(NS(=O)(=O)C2CSC3OC[N]C3C2)n1 + [H]", "enthalpy_of_homolysis_kcal_per_mol": 94.0}
{"bond": "C-H", "radicals_formed": "Cn1nnc(NS(=O)(=O)C2CS[C]3OCNC3C2)n1 + [H]", "enthalpy_of_homolysis_kcal_per_mol": 93.9}
{"bond": "C-N", "radicals_formed": "[CH3] + O=S(=O)(NC1=N[N]N=N1)C1CSC2OCNC2C1", "enthalpy_of_homolysis_kcal_per_mol": 91.6}
{"bond": "C-H", "radicals_formed": "Cn1nnc(NS(=O)(=O)C2CSC3OCN[C]3C2)n1 + [H]", "enthalpy_of_homolysis_kcal_per_mol": 91.3}
{"bond": "C-S", "radicals_formed": "Cn1nnc(N[S](=O)=O)n1 + [CH]1CSC2OCNC2C1", "enthalpy_of_homolysis_kcal_per_mol": 75.6}
{"bond": "N-S", "radicals_formed": "Cn1nnc([NH])n1 + O=[S](=O)C1CSC2OCNC2C1", "enthalpy_of_homolysis_kcal_per_mol": 64.2}

### Cn1nnc(O)c1Cl

{"bond": "C-O", "radicals_formed": "Cn1nn[c]c1Cl + [OH]", "enthalpy_of_homolysis_kcal_per_mol": 118.2}
{"bond": "C-Cl", "radicals_formed": "Cn1[c]c(O)nn1 + [Cl]", "enthalpy_of_homolysis_kcal_per_mol": 101.8}
{"bond": "C-H", "radicals_formed": "[CH2]n1nnc(O)c1Cl + [H]", "enthalpy_of_homolysis_kcal_per_mol": 95.6}
{"bond": "O-H", "radicals_formed": "Cn1nnc([O])c1Cl + [H]", "enthalpy_of_homolysis_kcal_per_mol": 85.4}
{"bond": "C-N", "radicals_formed": "[CH3] + OC1=C(Cl)[N]N=N1", "enthalpy_of_homolysis_kcal_per_mol": 81.9}

### Cn1nnc2c(OCCCO)c(F)ccc21

{"bond": "C-F", "radicals_formed": "Cn1nnc2c(OCCCO)[c]ccc21 + [F]", "enthalpy_of_homolysis_kcal_per_mol": 124.8}
{"bond": "C-H", "radicals_formed": "Cn1nnc2c(OCCCO)c(F)c[c]c21 + [H]", "enthalpy_of_homolysis_kcal_per_mol": 115.3}
{"bond": "C-H", "radicals_formed": "Cn1nnc2c(OCCCO)c(F)[c]cc21 + [H]", "enthalpy_of_homolysis_kcal_per_mol": 115.3}
{"bond": "O-H", "radicals_formed": "Cn1nnc2c(OCCC[O])c(F)ccc21 + [H]", "enthalpy_of_homolysis_kcal_per_mol": 107.8}
{"bond": "C-O", "radicals_formed": "Cn1nnc2[c]c(F)ccc21 + [O]CCCO", "enthalpy_of_homolysis_kcal_per_mol": 105.8}
{"bond": "C-H", "radicals_formed": "Cn1nnc2c(OC[CH]CO)c(F)ccc21 + [H]", "enthalpy_of_homolysis_kcal_per_mol": 101.6}
{"bond": "C-O", "radicals_formed": "[CH2]CCOc1c(F)ccc2c1nnn2C + [OH]", "enthalpy_of_homolysis_kcal_per_mol": 97.8}
{"bond": "C-H", "radicals_formed": "Cn1nnc2c(O[CH]CCO)c(F)ccc21 + [H]", "enthalpy_of_homolysis_kcal_per_mol": 96.7}
{"bond": "C-H", "radicals_formed": "Cn1nnc2c(OCC[CH]O)c(F)ccc21 + [H]", "enthalpy_of_homolysis_kcal_per_mol": 96.3}
{"bond": "C-H", "radicals_formed": "[CH2]n1nnc2c(OCCCO)c(F)ccc21 + [H]", "enthalpy_of_homolysis_kcal_per_mol": 95.2}
{"bond": "C-C", "radicals_formed": "[CH2]COc1c(F)ccc2c1nnn2C + [CH2]O", "enthalpy_of_homolysis_kcal_per_mol": 91.0}
{"bond": "C-N", "radicals_formed": "[CH3] + OCCCOc1c(F)ccc2c1N=N[N]2", "enthalpy_of_homolysis_kcal_per_mol": 84.5}
{"bond": "C-O", "radicals_formed": "Cn1nnc2c([O])c(F)ccc21 + [CH2]CCO", "enthalpy_of_homolysis_kcal_per_mol": 67.9}

### Cn1nnnc1C(=O)N(C(=O)O)c1cc(C#N)ccn1

{"bond": "C-C", "radicals_formed": "Cn1nnnc1C(=O)N(C(=O)O)c1c[c]ccn1 + [C]#N", "enthalpy_of_homolysis_kcal_per_mol": 130.4}
{"bond": "C-H", "radicals_formed": "Cn1nnnc1C(=O)N(C(=O)O)c1[c]c(C#N)ccn1 + [H]", "enthalpy_of_homolysis_kcal_per_mol": 116.9}
{"bond": "C-H", "radicals_formed": "Cn1nnnc1C(=O)N(C(=O)O)c1cc(C#N)[c]cn1 + [H]", "enthalpy_of_homolysis_kcal_per_mol": 116.3}
{"bond": "O-H", "radicals_formed": "Cn1nnnc1C(=O)N(C([O])=O)c1cc(C#N)ccn1 + [H]", "enthalpy_of_homolysis_kcal_per_mol": 112.7}
{"bond": "C-O", "radicals_formed": "Cn1nnnc1C(=O)N([C]=O)c1cc(C#N)ccn1 + [OH]", "enthalpy_of_homolysis_kcal_per_mol": 110.9}
{"bond": "C-H", "radicals_formed": "Cn1nnnc1C(=O)N(C(=O)O)c1cc(C#N)c[c]n1 + [H]", "enthalpy_of_homolysis_kcal_per_mol": 109.9}
{"bond": "C-C", "radicals_formed": "Cn1[c]nnn1 + N#Cc1ccnc(N([C]=O)C(=O)O)c1", "enthalpy_of_homolysis_kcal_per_mol": 109.6}
{"bond": "C-N", "radicals_formed": "Cn1nnnc1C(=O)[N]C(=O)O + N#Cc1c[c]ncc1", "enthalpy_of_homolysis_kcal_per_mol": 108.0}
{"bond": "C-N", "radicals_formed": "[CH3] + N#Cc1ccnc(N(C(=O)O)C(=O)C2=NN=N[N]2)c1", "enthalpy_of_homolysis_kcal_per_mol": 101.3}
{"bond": "C-H", "radicals_formed": "[CH2]n1nnnc1C(=O)N(C(=O)O)c1cc(C#N)ccn1 + [H]", "enthalpy_of_homolysis_kcal_per_mol": 97.2}
{"bond": "C-N", "radicals_formed": "Cn1nnnc1[C]=O + N#Cc1ccnc([N]C(=O)O)c1", "enthalpy_of_homolysis_kcal_per_mol": 92.6}
{"bond": "C-N", "radicals_formed": "Cn1nnnc1C(=O)[N]c1cc(C#N)ccn1 + O=[C]O", "enthalpy_of_homolysis_kcal_per_mol": 88.0}

### Cn1nnnc1N=C(n1nnc(C#N)n1)C(C)(C)C

{"bond": "C-C", "radicals_formed": "Cn1nnnc1N=C(n1n[c]nn1)C(C)(C)C + [C]#N", "enthalpy_of_homolysis_kcal_per_mol": 135.4}
{"bond": "C-N", "radicals_formed": "Cn1[c]nnn1 + CC(C)(C)C(=[N])n1nnc(C#N)n1", "enthalpy_of_homolysis_kcal_per_mol": 104.0}
{"bond": "C-H", "radicals_formed": "[CH2]C(C)(C)C(=Nc1nnnn1C)n1nnc(C#N)n1 + [H]", "enthalpy_of_homolysis_kcal_per_mol": 102.9}
{"bond": "C-N", "radicals_formed": "Cn1nnnc1N=[C]C(C)(C)C + N#CC1=N[N]N=N1", "enthalpy_of_homolysis_kcal_per_mol": 98.4}
{"bond": "C-H", "radicals_formed": "[CH2]n1nnnc1N=C(n1nnc(C#N)n1)C(C)(C)C + [H]", "enthalpy_of_homolysis_kcal_per_mol": 96.6}
{"bond": "C-C", "radicals_formed": "Cn1nnnc1N=[C]n1nnc(C#N)n1 + C[C](C)C", "enthalpy_of_homolysis_kcal_per_mol": 95.1}
{"bond": "C-N", "radicals_formed": "[CH3] + CC(C)(C)C(=NC1=NN=N[N]1)n1nnc(C#N)n1", "enthalpy_of_homolysis_kcal_per_mol": 92.2}
{"bond": "C-C", "radicals_formed": "C[C](C)C(=Nc1nnnn1C)n1nnc(C#N)n1 + [CH3]", "enthalpy_of_homolysis_kcal_per_mol": 74.6}